# Conformers (calculated, gas phase, atoms numbered as in the SMILES, hydrogens last, machine-learned potential, ±0.004 eV)

## CO/C(C)=N\CCl

conformer	shape	energy above the lowest (eV)
1	C1-O2-C3-C4 7°; C3-N5-C6-Cl7 78°	0.000
2	C1-O2-C3-C4 1°; C3-N5-C6-Cl7 -180°	0.024

15
CO/C(C)=N\CCl conformer 1, 0.000 eV
C -0.8275 -1.5149 -0.9415
O 0.2299 -0.7337 -0.3975
C -0.0646 0.3565 0.3458
C -1.4894 0.6271 0.7040
N 0.8565 1.1379 0.7455
C 2.2019 0.8083 0.3682
Cl 2.5421 1.2649 -1.3407
H -1.4677 -1.9220 -0.1612
H -1.4221 -0.9311 -1.6418
H -0.3448 -2.3276 -1.4726
H -1.5179 1.5251 1.3093
H -2.0969 0.7748 -0.1881
H -1.9168 -0.2026 1.2655
H 2.8932 1.3908 0.9638
H 2.4242 -0.2535 0.4413

15
CO/C(C)=N\CCl conformer 2, 0.024 eV
C 0.0594 -0.6855 1.8927
O 0.4557 0.0985 0.7731
C -0.2220 -0.0327 -0.4001
C -1.3747 -0.9805 -0.4758
N 0.1250 0.6483 -1.4109
C 1.2414 1.5315 -1.2333
Cl 1.5754 2.4050 -2.7540
H 0.7413 -0.4191 2.6926
H -0.9599 -0.4550 2.1973
H 0.1497 -1.7497 1.6829
H -1.0646 -2.0010 -0.2553
H -2.1565 -0.7074 0.2319
H -1.7725 -0.9371 -1.4827
H 1.0495 2.2897 -0.4780
H 2.1528 0.9950 -0.9802

## Cc1ccc(-c2cccc(CCF)c2)cc1

conformer	shape	energy above the lowest (eV)
1	C4-C5-C6-C7 141°; C9-C10-C11-C12 87°; C10-C11-C12-F13 -180°	0.000
2	C4-C5-C6-C7 -38°; C9-C10-C11-C12 83°; C10-C11-C12-F13 -179°	0.001
3	C4-C5-C6-C7 -38°; C9-C10-C11-C12 -91°; C10-C11-C12-F13 -180°	0.002
4	C4-C5-C6-C7 -142°; C9-C10-C11-C12 102°; C10-C11-C12-F13 67°	0.014
5	C4-C5-C6-C7 38°; C9-C10-C11-C12 84°; C10-C11-C12-F13 -66°	0.022

## C#CCC[C@@H](O)[C@H](O)S

conformer	shape	energy above the lowest (eV)
1	C2-C3-C4-C5 66°; C3-C4-C5-O6 60°; C4-C5-O6-H16 166°; C4-C5-C7-O8 -169°; C5-C7-O8-H18 -82°; hydrogen bond O6-H···O8 2.17 Å	0.000
2	C2-C3-C4-C5 172°; C3-C4-C5-O6 -63°; C4-C5-O6-H16 174°; C4-C5-C7-O8 -177°; C5-C7-O8-H18 -176°; hydrogen bond O6-H···O8 2.18 Å	0.025
3	C2-C3-C4-C5 -173°; C3-C4-C5-O6 175°; C4-C5-O6-H16 66°; C4-C5-C7-O8 -60°; C5-C7-O8-H18 -157°	0.031
4	C2-C3-C4-C5 65°; C3-C4-C5-O6 61°; C4-C5-O6-H16 73°; C4-C5-C7-O8 -62°; C5-C7-O8-H18 -150°	0.057
5	C2-C3-C4-C5 63°; C3-C4-C5-O6 150°; C4-C5-O6-H16 -178°; C4-C5-C7-O8 -67°; C5-C7-O8-H18 -41°; hydrogen bond O8-H···O6 2.20 Å	0.059

19
C#CCC[C@@H](O)[C@H](O)S conformer 1, 0.000 eV
C -3.1995 1.1520 -0.1536
C -2.3492 0.6771 -0.8643
C -1.2847 0.1212 -1.6987
C 0.0995 0.3235 -1.0766
C 0.2568 -0.4531 0.2143
O 0.0853 -1.8234 -0.0960
C 1.6304 -0.2782 0.8584
O 1.8017 -1.2201 1.9017
S 1.8057 1.4265 1.4525
H -3.9596 1.5668 0.4607
H -1.3167 0.5988 -2.6779
H -1.4611 -0.9435 -1.8477
H 0.8597 -0.0236 -1.7790
H 0.2669 1.3840 -0.8918
H -0.5071 -0.1293 0.9346
H 0.4035 -2.3197 0.6650
H 2.4061 -0.4987 0.1277
H 1.3676 -0.8637 2.6833
H 3.0946 1.3035 1.7874

19
C#CCC[C@@H](O)[C@H](O)S conformer 2, 0.025 eV
C 0.0943 -1.3165 -3.7902
C 0.0295 -0.6682 -2.7762
C -0.0399 0.0872 -1.5279
C 0.5107 -0.7216 -0.3513
C 0.6318 0.0795 0.9310
O 1.5643 1.1193 0.6934
C -0.6681 0.6935 1.4376
O -0.3019 1.4423 2.5798
S -1.9634 -0.5215 1.7883
H 0.1492 -1.8801 -4.6877
H -1.0811 0.3614 -1.3490
H 0.5289 1.0113 -1.6289
H 1.5098 -1.0757 -0.6039
H -0.1149 -1.5956 -0.1793
H 0.9994 -0.5797 1.7276
H 1.5669 1.6795 1.4745
H -1.0977 1.3441 0.6721
H -1.0984 1.8061 2.9728
H -1.2194 -1.2653 2.6173

19
C#CCC[C@@H](O)[C@H](O)S conformer 3, 0.031 eV
C 2.1156 -3.4053 -0.4305
C 1.5781 -2.3435 -0.6197
C 0.9064 -1.0622 -0.8223
C -0.1914 -0.8257 0.2168
C -1.0355 0.4111 -0.0649
O -2.0991 0.5029 0.8644
C -0.2130 1.6968 -0.0377
O 0.3331 1.7902 1.2658
S -1.1858 3.1496 -0.4973
H 2.5923 -4.3397 -0.2703
H 0.4791 -1.0410 -1.8275
H 1.6529 -0.2684 -0.7758
H 0.2567 -0.7405 1.2072
H -0.8653 -1.6814 0.2326
H -1.4993 0.3268 -1.0479
H -1.6941 0.6522 1.7247
H 0.5801 1.6554 -0.7881
H 0.5405 2.7125 1.4312
H -2.2514 2.8102 0.2393

19
C#CCC[C@@H](O)[C@H](O)S conformer 4, 0.057 eV
C -0.2883 -2.8998 -1.9878
C -0.8825 -2.2385 -1.1736
C -1.5644 -1.4242 -0.1688
C -0.5881 -0.5868 0.6591
C 0.1228 0.4567 -0.1906
O -0.7919 1.3688 -0.7705
C 1.1546 1.2193 0.6274
O 0.4450 1.8802 1.6631
S 2.0371 2.3865 -0.4504
H 0.2183 -3.4837 -2.7149
H -2.1359 -2.0789 0.4891
H -2.2731 -0.7618 -0.6658
H -1.1303 -0.0821 1.4595
H 0.1531 -1.2409 1.1227
H 0.6306 -0.0329 -1.0215
H -1.0934 1.9406 -0.0566
H 1.8885 0.5283 1.0443
H 0.9224 2.6824 1.8832
H 3.1756 2.3668 0.2521

## Nc1ccc2cc(Cc3ccccc3)oc2c1

conformer	shape	energy above the lowest (eV)
1	H18-N1-C2-C3 29°; C6-C7-C8-C9 -1°; C7-C8-C9-C10 -88°	0.000
2	H18-N1-C2-C3 -156°; C6-C7-C8-C9 110°; C7-C8-C9-C10 119°	0.025
3	H18-N1-C2-C3 156°; C6-C7-C8-C9 114°; C7-C8-C9-C10 119°	0.026
4	H18-N1-C2-C3 29°; C6-C7-C8-C9 115°; C7-C8-C9-C10 106°	0.028